Computed isomers (isolated molecules, 298.15 K):

C9H12O2 (±0.5 kcal/mol)

isomer                   relative enthalpy (kcal/mol)
C=C(C)C(=C)/C=C/C(=O)OC  0.0
C=C/C=C/C(=O)OCC(=C)C    0.2
O=C/C=C/C=C/C=C\CCO      10.9
C#CCCC(=O)C(=O)CCC       16.3
CC(=O)OCC#CCC1CC1        24.9

C5H5BrN2O (±0.19 kcal/mol)

isomer                      relative enthalpy (kcal/mol)
N#CC[C@@H]1NC(=O)[C@@H]1Br  0.0
N#CC[C@@H]1NC(=O)[C@H]1Br   0.4

C13H18N4O2S (±0.3 kcal/mol)

isomer                                         relative enthalpy (kcal/mol)
O[C@@]1(/C=N/c2ccnnn2)COC[C@@H]2CCCCS[C@H]21   0.0
O[C@@]1(/C=N/c2ccnnn2)COC[C@@H]2CCCCS[C@@H]21  0.7
O[C@@]1(/C=N/c2ccnnn2)COC[C@H]2CCCCS[C@H]21    4.5
O[C@@]1(/C=N/c2ccnnn2)COC[C@H]2CCCCS[C@@H]21   5.1